Conformers, calculated (isolated molecules, atoms numbered as in the SMILES, hydrogens last, ±0.1 kcal/mol)

CCO[C@H]1CC[C@@H](C(C)=O)[C@@](OCC)(C(N)=O)C1

{"conformer": "1", "shape": "C1-C2-O3-C4 174°; C2-O3-C4-C5 73°; C6-C7-C8-C9 -105°; C7-C11-O12-C13 57°; C11-O12-C13-C14 162°; O3 on C4 equatorial; C8 on C7 axial; O12 on C11 axial; C15 on C11 equatorial", "delta_e_kcal_per_mol": 0.00}
{"conformer": "2", "shape": "C1-C2-O3-C4 -61°; C2-O3-C4-C5 174°; C6-C7-C8-C9 -103°; C7-C11-O12-C13 56°; C11-O12-C13-C14 165°; O3 on C4 equatorial; C8 on C7 axial; O12 on C11 axial; C15 on C11 equatorial", "delta_e_kcal_per_mol": 1.49}
{"conformer": "3", "shape": "C1-C2-O3-C4 -86°; C2-O3-C4-C5 160°; C6-C7-C8-C9 -136°; C7-C11-O12-C13 -166°; C11-O12-C13-C14 -177°; O3 on C4 axial; C8 on C7 equatorial; O12 on C11 equatorial; C15 on C11 axial; hydrogen bond N16-H···O10 1.86 Å", "delta_e_kcal_per_mol": 1.84}
{"conformer": "4", "shape": "C1-C2-O3-C4 170°; C2-O3-C4-C5 -71°; C6-C7-C8-C9 -134°; C7-C11-O12-C13 -171°; C11-O12-C13-C14 -169°; O3 on C4 equatorial; C8 on C7 axial; O12 on C11 axial; C15 on C11 equatorial", "delta_e_kcal_per_mol": 2.36}
{"conformer": "5", "shape": "C1-C2-O3-C4 85°; C2-O3-C4-C5 85°; C6-C7-C8-C9 -164°; C7-C11-O12-C13 179°; C11-O12-C13-C14 -159°; O3 on C4 axial; C8 on C7 equatorial; O12 on C11 equatorial; C15 on C11 axial; hydrogen bond N16-H···O3 1.80 Å", "delta_e_kcal_per_mol": 2.85}

CC(=O)NC/C=C/C(=O)COC(C)=O

{"conformer": "1", "shape": "C1-C2-N4-C5 166°; C2-N4-C5-C6 -78°; N4-C5-C6-C7 92°; C6-C7-C8-O9 -23°; C7-C8-C10-O11 -14°", "delta_e_kcal_per_mol": 0.00}
{"conformer": "2", "shape": "C1-C2-N4-C5 175°; C2-N4-C5-C6 -78°; N4-C5-C6-C7 104°; C6-C7-C8-O9 -24°; C7-C8-C10-O11 -41°", "delta_e_kcal_per_mol": 1.41}
{"conformer": "3", "shape": "C1-C2-N4-C5 -176°; C2-N4-C5-C6 90°; N4-C5-C6-C7 -3°; C6-C7-C8-O9 -177°; C7-C8-C10-O11 -179°", "delta_e_kcal_per_mol": 1.60}
{"conformer": "4", "shape": "C1-C2-N4-C5 -174°; C2-N4-C5-C6 81°; N4-C5-C6-C7 -101°; C6-C7-C8-O9 4°; C7-C8-C10-O11 -178°", "delta_e_kcal_per_mol": 1.91}
{"conformer": "5", "shape": "C1-C2-N4-C5 -179°; C2-N4-C5-C6 81°; N4-C5-C6-C7 -119°; C6-C7-C8-O9 175°; C7-C8-C10-O11 180°", "delta_e_kcal_per_mol": 2.71}

O=C1NC(=O)[C@H](C(F)F)[C@H]1[SiH3]

{"conformer": "1", "shape": "C4-C6-C7-F8 -65°", "delta_e_kcal_per_mol": 0.00}
{"conformer": "2", "shape": "C4-C6-C7-F8 64°", "delta_e_kcal_per_mol": 2.99}

18
O=C1NC(=O)[C@H](C(F)F)[C@H]1[SiH3] conformer 1, 0.00 kcal/mol
O -2.480 -0.052 -1.313
C -1.386 0.235 -0.904
N -0.718 1.418 -1.199
C 0.544 1.515 -0.664
O 1.315 2.428 -0.810
C 0.791 0.244 0.142
C 2.009 -0.463 -0.408
F 1.764 -0.883 -1.676
F 2.265 -1.568 0.335
C -0.505 -0.571 0.023
Si -1.373 -0.858 1.676
H -1.114 2.127 -1.796
H 1.035 0.544 1.163
H 2.895 0.168 -0.422
H -0.334 -1.543 -0.441
H -1.704 0.465 2.240
H -2.587 -1.663 1.489
H -0.417 -1.543 2.564

18
O=C1NC(=O)[C@H](C(F)F)[C@H]1[SiH3] conformer 2, 2.99 kcal/mol
O -0.515 0.295 -2.717
C -0.132 0.411 -1.582
N 0.655 1.447 -1.108
C 0.996 1.356 0.227
O 1.618 2.173 0.849
C 0.422 0.035 0.744
C 1.534 -0.937 1.084
F 2.292 -0.474 2.097
F 2.344 -1.098 0.003
C -0.447 -0.493 -0.410
Si -2.300 -0.447 -0.043
H 0.952 2.212 -1.692
H -0.125 0.236 1.666
H 1.150 -1.919 1.362
H -0.185 -1.512 -0.699
H -2.672 0.956 0.220
H -3.062 -0.992 -1.175
H -2.525 -1.249 1.175

O=C1NC(=O)[C@H](C(F)F)[C@@H]1[SiH3]

{"conformer": "1", "shape": "C4-C6-C7-F8 -62°", "delta_e_kcal_per_mol": 0.00}
{"conformer": "2", "shape": "C4-C6-C7-F8 65°", "delta_e_kcal_per_mol": 2.21}

18
O=C1NC(=O)[C@H](C(F)F)[C@@H]1[SiH3] conformer 1, 0.00 kcal/mol
O -2.716 0.389 -0.345
C -1.530 0.525 -0.495
N -0.916 0.776 -1.716
C 0.455 0.848 -1.664
O 1.195 1.069 -2.588
C 0.869 0.535 -0.227
C 1.652 -0.760 -0.279
F 0.858 -1.760 -0.745
F 2.049 -1.115 0.969
C -0.448 0.500 0.568
Si -0.813 -0.772 1.934
H -1.436 0.867 -2.574
H 1.552 1.308 0.119
H 2.528 -0.691 -0.920
H -0.553 1.456 1.091
H -2.135 -0.420 2.472
H -0.813 -2.145 1.412
H 0.202 -0.612 2.988

18
O=C1NC(=O)[C@H](C(F)F)[C@@H]1[SiH3] conformer 2, 2.21 kcal/mol
O 1.171 0.892 2.497
C 0.397 0.456 1.683
N -0.507 -0.565 1.913
C -1.345 -0.854 0.852
O -2.187 -1.709 0.843
C -1.010 0.149 -0.257
C -0.905 -0.508 -1.614
F -2.091 -1.017 -1.998
F -0.010 -1.533 -1.557
C 0.259 0.871 0.234
Si 1.950 0.521 -0.577
H -0.560 -1.054 2.792
H -1.849 0.845 -0.312
H -0.564 0.183 -2.385
H 0.143 1.955 0.208
H 1.823 0.649 -2.040
H 2.875 1.544 -0.069
H 2.409 -0.827 -0.212